## Deprotonation enthalpy by substituent (computed, gas phase, 298.15 K, from a machine-learned potential, ±2 kJ/mol)

substituent,molecule,product,deprotonation enthalpy (kJ/mol)
tert-butyl,CC(C)(C)NC(=S)NC1CCC1,CC(C)(C)[N-]C(=S)NC1CCC1,1443
chloro,S=C(NCl)NC1CCC1,S=C([N-]Cl)NC1CCC1,1393
trimethylsilyl,C[Si](C)(C)NC(=S)NC1CCC1,C[Si](C)(C)[N-]C(=S)NC1CCC1,1438
4-methoxyphenyl,COc1ccc(NC(=S)NC2CCC2)cc1,COc1ccc([N-]C(=S)NC2CCC2)cc1,1425
4-aminophenyl,Nc1ccc(NC(=S)NC2CCC2)cc1,Nc1ccc([N-]C(=S)NC2CCC2)cc1,1432
H,NC(=S)NC1CCC1,[NH-]C(=S)NC1CCC1,1447
oxiranyl,S=C(NC1CCC1)NC1CO1,S=C([N-]C1CO1)NC1CCC1,1421